Electron affinities of radicals (calculated, gas phase, 298.15 K, ±0.02 eV)

radical: anion | electron affinity (eV)
- CC(C)(C)COC(=O)[C](O)F: CC(C)(C)COC(=O)[C-](O)F | 1.321
- CC(C)(C)COC(=O)C([O])F: CC(C)(C)COC(=O)C([O-])F | 3.312
- [CH2]C(=O)Oc1csc(N)n1: [CH2-]C(=O)Oc1csc(N)n1 | 2.146
- CC(=O)Oc1csc([NH])n1: CC(=O)Oc1csc([NH-])n1 | 2.399
- COc1cccc([N]C(=O)Cc2ccccc2)c1: COc1cccc([N-]C(=O)Cc2ccccc2)c1 | 2.755
- COc1cccc(NC(=O)[CH]c2ccccc2)c1: COc1cccc(NC(=O)[CH-]c2ccccc2)c1 | 2.297